Distorted molecules, computed positions (bohr) and forces (hartree/bohr, ±0.00018). Atoms in the order of the SMILES, hydrogens last

# O=CC(C=O)/C=C/C(F)(F)F

Energy above the relaxed shape: 0.2540 hartree

16
positions, forces
O -5.853 -0.571 2.140 -0.0296 -0.0030 0.0103
C -4.198 0.443 1.068 0.0695 0.0379 -0.0197
C -1.664 -0.940 0.492 -0.0930 -0.0934 -0.0182
C -2.593 -2.943 -1.548 -0.0559 -0.0771 -0.0850
O -1.697 -3.469 -3.783 -0.0339 0.0376 0.1205
C 0.265 0.032 -0.891 0.1834 -0.0185 0.3279
C 2.760 0.587 1.012 -0.1865 -0.0471 -0.1536
C 4.505 2.039 -0.092 0.1614 0.1097 -0.0258
F 4.375 3.273 -2.384 -0.0143 -0.0528 0.0187
F 7.013 0.724 -0.011 -0.0537 0.0280 -0.0100
F 4.927 4.199 1.394 -0.0008 -0.0270 0.0045
H -3.791 2.470 0.453 -0.0317 -0.0097 0.0087
H -1.359 -2.118 2.149 0.0117 0.0042 0.0023
H -4.894 -4.139 -0.975 0.0700 0.0350 -0.0119
H 0.257 0.696 -2.409 -0.0012 0.1010 -0.2392
H 2.753 -0.059 2.769 0.0045 -0.0247 0.0705

# CC(=O)O[C@H](Cl)CO

Energy above the relaxed shape: 0.0060 hartree

15
positions, forces
C 0.898 -4.641 0.906 -0.0179 -0.0024 -0.0111
C 1.073 -1.916 1.604 0.0378 0.0115 0.0384
O 2.413 -1.033 3.294 -0.0298 -0.0187 -0.0347
O -0.380 -0.458 0.095 -0.0046 -0.0072 -0.0024
C -0.366 2.096 0.626 -0.0319 0.0179 0.0043
Cl -2.702 2.858 3.119 0.0143 -0.0064 -0.0101
C -1.263 3.478 -1.703 0.0229 0.0067 -0.0106
O 0.540 3.097 -3.696 -0.0054 -0.0077 0.0029
H -1.056 -5.308 1.218 0.0081 0.0042 -0.0003
H 1.254 -4.891 -1.132 0.0014 0.0014 0.0094
H 2.160 -5.753 2.039 0.0059 -0.0018 0.0023
H 1.430 2.720 1.279 0.0115 0.0036 0.0073
H -1.309 5.528 -1.353 0.0002 -0.0102 0.0000
H -3.111 2.842 -2.255 -0.0096 -0.0038 -0.0004
H 0.574 1.311 -4.140 -0.0030 0.0130 0.0052